Tautomers, calculated (gas phase, 298.15 K, ±0.6 kcal/mol):

tautomer A: tautomer B, ΔH (A to B) (kcal/mol), ΔG (A to B) (kcal/mol)
CCc1ccc2c(c1)N=CC2=C(O)O: CCc1ccc2c(C(=O)O)c[nH]c2c1, -29.0, -28.6
CCc1ccc2c(c1)N=CC2C(=O)O: CCc1ccc2c(C(=O)O)c[nH]c2c1, -16.8, -16.6
CCc1ccc2c(c1)N=CC2=C(O)OC: CCc1ccc2c(C(=O)OC)c[nH]c2c1, -30.0, -29.6
CCc1ccc2c(c1)N=CC2C(=O)OC: CCc1ccc2c(C(=O)OC)c[nH]c2c1, -16.0, -15.9
C=C(O)c1c[nH]c2cc(CC)ccc12: CCc1ccc2c(C(C)=O)c[nH]c2c1, -14.0, -14.5
CCc1ccc2c(c1)N=CC2=C(C)O: CCc1ccc2c(C(C)=O)c[nH]c2c1, -15.6, -15.7
CCc1ccc2c(c1)N=CC2C(C)=O: CCc1ccc2c(C(C)=O)c[nH]c2c1, -14.7, -14.8
C=C(O)C1C=Nc2cc(CC)ccc21: CCc1ccc2c(C(C)=O)c[nH]c2c1, -26.4, -27.0